Computed electron affinities of radicals (isolated molecules, 298.15 K, ±0.5 kcal/mol)

radical,anion,electron affinity (kcal/mol)
CSC1=Nc2ccc(Br)cc2[N]1,CSc1nc2ccc(Br)cc2[n-]1,75.9